Computed vibrations (isolated molecules, harmonic)

CCc1cc2cccc(N)c2[nH]1, C10H12N2

Harmonic vibrations (cm^-1): 42, 92, 171, 183, 206, 230, 249, 283, 331, 375, 403, 481, 517, 553, 577, 587, 618, 680, 740, 750, 759, 784, 798, 819, 874, 885, 960, 962, 1018, 1037, 1074, 1080, 1096, 1147, 1172, 1196, 1231, 1286, 1298, 1333, 1360, 1375, 1397, 1418, 1452, 1484, 1491, 1507, 1510, 1540, 1613, 1636, 1666, 1677, 3035, 3040, 3092, 3116, 3127, 3169, 3187, 3204, 3246, 3520, 3618, 3671
Zero-point energy: 127.3 kcal/mol
Entropy at 298.15 K (vibrations below 60 cm^-1 counted as 60): 424.0 J/(mol K)
Rotational constants (GHz): 1.877, 0.654, 0.505

CC(C)(C)COC(=S)CCCO, C9H18O2S

Harmonic vibrations (cm^-1): 34, 49, 68, 84, 119, 148, 177, 207, 223, 252, 259, 268, 293, 337, 342, 382, 407, 414, 456, 496, 502, 544, 672, 728, 782, 819, 869, 937, 946, 954, 958, 960, 965, 1000, 1054, 1069, 1081, 1085, 1107, 1163, 1195, 1238, 1241, 1256, 1283, 1306, 1325, 1346, 1350, 1388, 1399, 1405, 1408, 1409, 1426, 1438, 1481, 1487, 1491, 1494, 1496, 1498, 1513, 1515, 1518, 1529, 3017, 3028, 3030, 3034, 3044, 3045, 3062, 3096, 3097, 3102, 3106, 3107, 3107, 3113, 3117, 3124, 3137, 3817
Zero-point energy: 165.6 kcal/mol
Entropy at 298.15 K (vibrations below 60 cm^-1 counted as 60): 500.5 J/(mol K)
Rotational constants (GHz): 0.991, 0.567, 0.415

O=C(O[C@H]1CC[C@H]2CCN[C@H]3SC[C@]231)c1ccn[nH]1, C13H17N3O2S

Harmonic vibrations (cm^-1): 26, 44, 74, 107, 118, 145, 158, 206, 207, 221, 239, 273, 316, 340, 348, 387, 418, 460, 478, 496, 543, 601, 636, 637, 662, 670, 704, 766, 770, 801, 813, 818, 844, 865, 880, 897, 906, 909, 928, 940, 944, 969, 989, 1003, 1013, 1035, 1051, 1060, 1072, 1094, 1114, 1126, 1136, 1144, 1157, 1192, 1195, 1200, 1212, 1239, 1260, 1270, 1275, 1292, 1299, 1323, 1339, 1344, 1345, 1356, 1366, 1379, 1391, 1420, 1442, 1460, 1467, 1486, 1491, 1495, 1508, 1508, 1513, 1611, 1798, 2922, 2970, 3042, 3051, 3054, 3068, 3076, 3093, 3095, 3105, 3114, 3128, 3146, 3258, 3282, 3368, 3480
Zero-point energy: 187.7 kcal/mol
Entropy at 298.15 K (vibrations below 60 cm^-1 counted as 60): 522.8 J/(mol K)
Rotational constants (GHz): 0.561, 0.275, 0.263

O=C(O[C@H]1CC[C@H]2CCN[C@H]3SC[C@@]231)c1ccn[nH]1, C13H17N3O2S

Harmonic vibrations (cm^-1): 28, 41, 54, 93, 106, 115, 137, 174, 196, 207, 245, 265, 286, 308, 369, 396, 419, 459, 505, 507, 550, 576, 593, 627, 637, 642, 690, 699, 725, 776, 781, 802, 824, 829, 837, 864, 872, 901, 912, 937, 958, 983, 1001, 1005, 1026, 1040, 1052, 1067, 1071, 1091, 1114, 1134, 1139, 1144, 1184, 1193, 1200, 1211, 1233, 1247, 1259, 1273, 1275, 1291, 1299, 1319, 1334, 1337, 1342, 1347, 1352, 1375, 1400, 1409, 1417, 1458, 1479, 1490, 1494, 1498, 1502, 1515, 1524, 1596, 1770, 2991, 3022, 3043, 3047, 3070, 3073, 3086, 3089, 3102, 3106, 3126, 3131, 3132, 3261, 3285, 3559, 3664
Zero-point energy: 187.6 kcal/mol
Entropy at 298.15 K (vibrations below 60 cm^-1 counted as 60): 534.9 J/(mol K)
Rotational constants (GHz): 0.765, 0.221, 0.198

O=C(O[C@H]1CC[C@H]2CCN[C@@H]3SC[C@@]213)c1ccn[nH]1, C13H17N3O2S

Harmonic vibrations (cm^-1): 29, 45, 59, 94, 113, 135, 148, 160, 201, 242, 246, 271, 294, 329, 360, 380, 437, 452, 483, 488, 530, 592, 608, 625, 632, 665, 693, 700, 747, 766, 778, 791, 821, 824, 846, 884, 901, 901, 918, 921, 937, 954, 999, 1017, 1026, 1040, 1053, 1058, 1061, 1085, 1107, 1130, 1137, 1143, 1156, 1197, 1202, 1205, 1219, 1240, 1266, 1274, 1278, 1287, 1290, 1324, 1336, 1338, 1345, 1350, 1367, 1377, 1390, 1399, 1438, 1458, 1484, 1485, 1491, 1499, 1499, 1507, 1508, 1596, 1767, 2984, 3040, 3051, 3054, 3059, 3060, 3092, 3098, 3107, 3110, 3118, 3120, 3123, 3260, 3283, 3566, 3662
Zero-point energy: 187.6 kcal/mol
Entropy at 298.15 K (vibrations below 60 cm^-1 counted as 60): 530.9 J/(mol K)
Rotational constants (GHz): 0.648, 0.245, 0.233

C#CCC(=O)OC(=O)CC#C, C8H6O3

Harmonic vibrations (cm^-1): 30, 59, 73, 75, 120, 157, 220, 301, 308, 323, 372, 413, 482, 528, 548, 650, 658, 669, 677, 682, 744, 810, 915, 950, 976, 987, 1014, 1134, 1175, 1241, 1258, 1329, 1378, 1450, 1454, 1838, 1859, 2186, 2195, 3058, 3077, 3100, 3134, 3461, 3465
Zero-point energy: 73.7 kcal/mol
Entropy at 298.15 K (vibrations below 60 cm^-1 counted as 60): 446.9 J/(mol K)
Rotational constants (GHz): 1.898, 0.735, 0.607